# Computed reaction enthalpies from bond strengths (isolated molecules, 298.15 K, bond dissociation enthalpies in kcal/mol, ±0.5 kcal/mol)

Nc1cc[nH]c(=O)c1 + CCl (chloromethane) → CN (methylamine) + O=c1cc(Cl)cc[nH]1
Broken: N-C in Nc1cc[nH]c(=O)c1 106.0, C-Cl in CCl (chloromethane) 83.6
Formed: N-C in CN (methylamine) 84.2, C-Cl in O=c1cc(Cl)cc[nH]1 95.1
ΔH = 189.6 - 179.3 = 10.3 kcal/mol